Torsional energies of S[C@@H]1CN1 (calculated, isolated molecules, the rest relaxed at each angle, atoms numbered as in the SMILES, hydrogens last, from a machine-learned potential, ±0.1 kcal/mol)

{"h5_s1_c2_c3_angle_degrees": -120, "energy_kcal_per_mol": 1.2}
{"h5_s1_c2_c3_angle_degrees": -60, "energy_kcal_per_mol": 0.8}
{"h5_s1_c2_c3_angle_degrees": 0, "energy_kcal_per_mol": 1.3}
{"h5_s1_c2_c3_angle_degrees": 60, "energy_kcal_per_mol": 0.8}
{"h5_s1_c2_c3_angle_degrees": 120, "energy_kcal_per_mol": 0.3}
{"h5_s1_c2_c3_angle_degrees": 180, "energy_kcal_per_mol": 1.0}